## Calculated isomers (isolated molecules, 298.15 K, machine-learned potential, ±1.2 kJ/mol)

### C14H11NO2

isomer	relative enthalpy (kJ/mol)
O=C(O)/C=C/c1cccc(-c2ccncc2)c1	0
O=C(O)/C=C\c1cccc(-c2ccncc2)c1	17

### C14H16ClN4O3P

isomer	relative enthalpy (kJ/mol)
C=CC[P@](C)[C@@H](c1cc(Cl)c(OC)nn1)c1nc[nH]c1C(=O)O	0
C=CC[P@](C)[C@H](c1cc(Cl)c(OC)nn1)c1nc[nH]c1C(=O)O	6

### C11H10N2O

isomer	relative enthalpy (kJ/mol)
CC#C[C@H]1C(=O)N[C@H]1c1ccncc1	0
CC#C[C@H]1C(=O)N[C@@H]1c1ccncc1	0

### C20H35FO

isomer	relative enthalpy (kJ/mol)
C[C@H]1C[C@H](OC[C@H]2CCCC[C@H]3CCCC[C@@H]32)CCC[C@H]1F	0
C[C@H]1C[C@H](OC[C@H]2CCCC[C@@H]3CCCC[C@H]32)CCC[C@@H]1F	6
C[C@H]1C[C@@H](OC[C@H]2CCCC[C@H]3CCCC[C@H]32)CCC[C@H]1F	18
C[C@H]1C[C@H](OC[C@@H]2CCCC[C@@H]3CCCC[C@@H]32)CCC[C@H]1F	25